Bonds broken and formed (computed, gas phase, 298.15 K, bond dissociation enthalpies in kcal/mol, from a machine-learned potential, ±0.6 kcal/mol)

O=C(O)COC(=O)OCC1CC1 + hydrogen peroxide (OO) -> O=C(O)O + O=C(OCO)OCC1CC1: ΔH -72.2 kcal/mol
  broken: C-C in O=C(O)COC(=O)OCC1CC1 90.0, O-O in hydrogen peroxide (OO) 50.1
  formed: C-O in O=C(O)O 111.2, C-O in O=C(OCO)OCC1CC1 101.1

O=C(O)COC(=O)OCCl + water (O) -> O=C(O)O + COC(=O)OCCl: ΔH -3.8 kcal/mol
  broken: C-C in O=C(O)COC(=O)OCCl 89.2, O-H in water (O) 118.6
  formed: C-O in O=C(O)O 111.2, C-H in COC(=O)OCCl 100.4

O=C(OCCCO)OC[N+](=O)[O-] + methane (C) -> 1-butanol (CCCCO) + O=C(O)OC[N+](=O)[O-]: ΔH -3.1 kcal/mol
  broken: C-O in O=C(OCCCO)OC[N+](=O)[O-] 94.3, C-H in methane (C) 104.7
  formed: C-C in 1-butanol (CCCCO) 89.4, O-H in O=C(O)OC[N+](=O)[O-] 112.7